# Enthalpies of homolysis (computed, gas phase, 298.15 K, ±0.6 kcal/mol)

## CC(=O)c1cccc(NCC=O)c1

bond: radicals formed; enthalpy of homolysis (kcal/mol)
C-N: CC(=O)c1cccc([NH])c1 + [CH2]C=O; 67.8
C-H: CC(=O)c1cccc(N[CH]C=O)c1 + [H]; 74.9
C-C: [CH2]Nc1cccc(C(C)=O)c1 + [CH]=O; 75.5
C-C: [CH3] + O=[C]c1cccc(NCC=O)c1; 85.1
N-H: CC(=O)c1cccc([N]CC=O)c1 + [H]; 90.9
C-H: CC(=O)c1cccc(NC[C]=O)c1 + [H]; 91.5
C-H: [CH2]C(=O)c1cccc(NCC=O)c1 + [H]; 96.5
C-C: C[C]=O + O=CCNc1c[c]ccc1; 98.5
C-N: CC(=O)c1c[c]ccc1 + [NH]CC=O; 102.3
C-H: CC(=O)c1c[c]cc(NCC=O)c1 + [H]; 112.7
C-H: CC(=O)c1[c]c(NCC=O)ccc1 + [H]; 112.9
C-H: CC(=O)c1[c]ccc(NCC=O)c1 + [H]; 113.0
C-H: CC(=O)c1cc[c]c(NCC=O)c1 + [H]; 113.5

## CC(=O)c1cccc(NCCO)c1

C-N: CC(=O)c1cccc([NH])c1 + [CH2]CO; 75.2
C-C: [CH2]Nc1cccc(C(C)=O)c1 + [CH2]O; 78.9
C-C: [CH3] + O=[C]c1cccc(NCCO)c1; 84.5
N-H: CC(=O)c1cccc([N]CCO)c1 + [H]; 87.8
C-H: CC(=O)c1cccc(N[CH]CO)c1 + [H]; 90.0
C-H: CC(=O)c1cccc(NC[CH]O)c1 + [H]; 93.9
C-O: [CH2]CNc1cccc(C(C)=O)c1 + [OH]; 95.3
C-H: [CH2]C(=O)c1cccc(NCCO)c1 + [H]; 96.7
C-C: C[C]=O + OCCNc1c[c]ccc1; 98.1
C-N: CC(=O)c1c[c]ccc1 + [NH]CCO; 100.4
O-H: CC(=O)c1cccc(NCC[O])c1 + [H]; 105.1
C-H: CC(=O)c1[c]c(NCCO)ccc1 + [H]; 112.1
C-H: CC(=O)c1c[c]cc(NCCO)c1 + [H]; 112.3
C-H: CC(=O)c1[c]ccc(NCCO)c1 + [H]; 112.6
C-H: CC(=O)c1cc[c]c(NCCO)c1 + [H]; 113.0

## CC(=O)c1cccc(NCCl)c1

C-N: CC(=O)c1cccc([NH])c1 + [CH2]Cl; 75.3
C-Cl: [CH2]Nc1cccc(C(C)=O)c1 + [Cl]; 78.4
C-C: [CH3] + O=[C]c1cccc(NCCl)c1; 85.3
N-H: CC(=O)c1cccc([N]CCl)c1 + [H]; 92.8
C-H: CC(=O)c1cccc(N[CH]Cl)c1 + [H]; 95.0
C-H: [CH2]C(=O)c1cccc(NCCl)c1 + [H]; 96.6
C-C: C[C]=O + ClCNc1c[c]ccc1; 98.2
C-N: CC(=O)c1c[c]ccc1 + [NH]CCl; 103.2
C-H: CC(=O)c1[c]c(NCCl)ccc1 + [H]; 112.2
C-H: CC(=O)c1c[c]cc(NCCl)c1 + [H]; 112.9
C-H: CC(=O)c1[c]ccc(NCCl)c1 + [H]; 112.9
C-H: CC(=O)c1cc[c]c(NCCl)c1 + [H]; 112.9

## CC(=O)c1cccc(NCS)c1

C-S: [CH2]Nc1cccc(C(C)=O)c1 + [SH]; 67.2
C-N: CC(=O)c1cccc([NH])c1 + [CH2]S; 69.0
C-C: [CH3] + O=[C]c1cccc(NCS)c1; 85.3
S-H: CC(=O)c1cccc(NC[S])c1 + [H]; 88.0
C-H: CC(=O)c1cccc(N[CH]S)c1 + [H]; 90.0
N-H: CC(=O)c1cccc([N]CS)c1 + [H]; 90.9
C-H: [CH2]C(=O)c1cccc(NCS)c1 + [H]; 96.9
C-C: C[C]=O + SCNc1c[c]ccc1; 98.3
C-N: CC(=O)c1c[c]ccc1 + [NH]CS; 101.6
C-H: CC(=O)c1[c]c(NCS)ccc1 + [H]; 112.0
C-H: CC(=O)c1c[c]cc(NCS)c1 + [H]; 112.8
C-H: CC(=O)c1[c]ccc(NCS)c1 + [H]; 113.0
C-H: CC(=O)c1cc[c]c(NCS)c1 + [H]; 113.4

## CC(C)(C)CNc1cccc(C(F)(F)F)c1

C-N: [CH2]C(C)(C)C + [NH]c1cccc(C(F)(F)F)c1; 75.3
C-C: C[C](C)C + [CH2]Nc1cccc(C(F)(F)F)c1; 78.5
C-C: [CH3] + C[C](C)CNc1cccc(C(F)(F)F)c1; 87.5
N-H: CC(C)(C)C[N]c1cccc(C(F)(F)F)c1 + [H]; 88.2
C-H: CC(C)(C)[CH]Nc1cccc(C(F)(F)F)c1 + [H]; 91.6
C-N: CC(C)(C)C[NH] + FC(F)(F)c1c[c]ccc1; 100.7
C-H: [CH2]C(C)(C)CNc1cccc(C(F)(F)F)c1 + [H]; 101.4
C-C: CC(C)(C)CNc1c[c]ccc1 + F[C](F)F; 110.9
C-H: CC(C)(C)CNc1[c]ccc(C(F)(F)F)c1 + [H]; 112.6
C-H: CC(C)(C)CNc1c[c]cc(C(F)(F)F)c1 + [H]; 112.9
C-H: CC(C)(C)CNc1[c]c(C(F)(F)F)ccc1 + [H]; 113.4
C-H: CC(C)(C)CNc1cc[c]c(C(F)(F)F)c1 + [H]; 115.1
C-F: CC(C)(C)CNc1cccc([C](F)F)c1 + [F]; 119.6

## CC(C)(C)CNc1cccc(C(N)=O)c1

C-N: [CH2]C(C)(C)C + [NH]c1cccc(C(N)=O)c1; 74.4
C-C: C[C](C)C + [CH2]Nc1cccc(C(N)=O)c1; 78.1
C-C: [CH3] + C[C](C)CNc1cccc(C(N)=O)c1; 87.4
N-H: CC(C)(C)C[N]c1cccc(C(N)=O)c1 + [H]; 87.6
C-H: CC(C)(C)[CH]Nc1cccc(C(N)=O)c1 + [H]; 91.3
C-N: CC(C)(C)CNc1cccc([C]=O)c1 + [NH2]; 97.8
C-N: CC(C)(C)C[NH] + NC(=O)c1c[c]ccc1; 100.4
C-C: CC(C)(C)CNc1c[c]ccc1 + N[C]=O; 100.9
C-H: [CH2]C(C)(C)CNc1cccc(C(N)=O)c1 + [H]; 101.2
N-H: CC(C)(C)CNc1cccc(C([NH])=O)c1 + [H]; 110.3
C-H: CC(C)(C)CNc1[c]c(C(N)=O)ccc1 + [H]; 111.3
C-H: CC(C)(C)CNc1cc[c]c(C(N)=O)c1 + [H]; 111.9
C-H: CC(C)(C)CNc1c[c]cc(C(N)=O)c1 + [H]; 112.5
C-H: CC(C)(C)CNc1[c]ccc(C(N)=O)c1 + [H]; 112.6

## CC(C)(C)CNc1cccc(C2CC2)c1

C-N: [CH2]C(C)(C)C + [NH]c1cccc(C2CC2)c1; 73.3
C-C: C[C](C)C + [CH2]Nc1cccc(C2CC2)c1; 77.7
N-H: CC(C)(C)C[N]c1cccc(C2CC2)c1 + [H]; 86.7
C-C: [CH3] + C[C](C)CNc1cccc(C2CC2)c1; 87.0
C-H: CC(C)(C)[CH]Nc1cccc(C2CC2)c1 + [H]; 91.1
C-H: CC(C)(C)CNc1cccc([C]2CC2)c1 + [H]; 97.5
C-N: CC(C)(C)C[NH] + [c]1cccc(C2CC2)c1; 99.2
C-H: [CH2]C(C)(C)CNc1cccc(C2CC2)c1 + [H]; 101.2
C-H: CC(C)(C)CNc1cccc(C2[CH]C2)c1 + [H]; 108.2
C-H: CC(C)(C)CNc1c[c]cc(C2CC2)c1 + [H]; 112.1
C-C: CC(C)(C)CNc1c[c]ccc1 + [CH]1CC1; 112.1
C-H: CC(C)(C)CNc1[c]c(C2CC2)ccc1 + [H]; 112.7
C-H: CC(C)(C)CNc1[c]ccc(C2CC2)c1 + [H]; 112.8
C-H: CC(C)(C)CNc1cc[c]c(C2CC2)c1 + [H]; 113.1

## CC(C)(C)CNc1cccc(CO)c1

C-N: [CH2]C(C)(C)C + [NH]c1cccc(CO)c1; 73.6
C-C: C[C](C)C + [CH2]Nc1cccc(CO)c1; 78.0
C-O: [CH2]c1cccc(NCC(C)(C)C)c1 + [OH]; 81.5
C-H: CC(C)(C)CNc1cccc([CH]O)c1 + [H]; 83.7
C-C: [CH3] + C[C](C)CNc1cccc(CO)c1; 87.0
N-H: CC(C)(C)C[N]c1cccc(CO)c1 + [H]; 87.0
C-H: CC(C)(C)[CH]Nc1cccc(CO)c1 + [H]; 91.3
C-C: CC(C)(C)CNc1c[c]ccc1 + [CH2]O; 99.0
C-N: CC(C)(C)C[NH] + OCc1c[c]ccc1; 99.6
C-H: [CH2]C(C)(C)CNc1cccc(CO)c1 + [H]; 102.2
O-H: CC(C)(C)CNc1cccc(C[O])c1 + [H]; 104.8
C-H: CC(C)(C)CNc1c[c]cc(CO)c1 + [H]; 112.3
C-H: CC(C)(C)CNc1[c]c(CO)ccc1 + [H]; 112.5
C-H: CC(C)(C)CNc1[c]ccc(CO)c1 + [H]; 112.8
C-H: CC(C)(C)CNc1cc[c]c(CO)c1 + [H]; 113.7